## Effects of one substituent (calculated, gas phase, 298.15 K, ±0.5 kcal/mol)

### Bond dissociation enthalpy

substituent	molecule	product	bond dissociation enthalpy (kcal/mol)
methylthio	CSCOc1cccc(OC(C)=O)c1	CSCOc1[c]ccc(OC(C)=O)c1 + [H]	113.1
amino	CC(=O)Oc1cccc(OCN)c1	CC(=O)Oc1cc[c]c(OCN)c1 + [H]	113.2
formyl	CC(=O)Oc1cccc(OCC=O)c1	CC(=O)Oc1cc[c]c(OCC=O)c1 + [H]	113.5
vinyl	C=CCOc1cccc(OC(C)=O)c1	C=CCOc1[c]ccc(OC(C)=O)c1 + [H]	113.5
ethyl	CCCOc1cccc(OC(C)=O)c1	CCCOc1[c]ccc(OC(C)=O)c1 + [H]	113.5
H	COc1cccc(OC(C)=O)c1	COc1[c]ccc(OC(C)=O)c1 + [H]	113.5
hydroxymethyl	CC(=O)Oc1cccc(OCCO)c1	CC(=O)Oc1cc[c]c(OCCO)c1 + [H]	113.6
trifluoromethyl	CC(=O)Oc1cccc(OCC(F)(F)F)c1	CC(=O)Oc1cc[c]c(OCC(F)(F)F)c1 + [H]	113.6
ethynyl	C#CCOc1cccc(OC(C)=O)c1	C#CCOc1[c]ccc(OC(C)=O)c1 + [H]	113.7
carbamoyl	CC(=O)Oc1cccc(OCC(N)=O)c1	CC(=O)Oc1cc[c]c(OCC(N)=O)c1 + [H]	113.9
methoxy	COCOc1cccc(OC(C)=O)c1	COCOc1[c]ccc(OC(C)=O)c1 + [H]	114.2
mercapto	CC(=O)Oc1cccc(OCS)c1	CC(=O)Oc1cc[c]c(OCS)c1 + [H]	114.5

substituent	molecule	product	bond dissociation enthalpy (kcal/mol)
isopropyl	COOc1ccc(C(C)C)cc1	COOc1[c]cc(C(C)C)cc1 + [H]	114.0
mercapto	COOc1ccc(S)cc1	COOc1[c]cc(S)cc1 + [H]	114.2
formyl	COOc1ccc(C=O)cc1	COOc1[c]cc(C=O)cc1 + [H]	114.3
amino	COOc1ccc(N)cc1	COOc1[c]cc(N)cc1 + [H]	114.3
ethynyl	C#Cc1ccc(OOC)cc1	C#Cc1c[c]c(OOC)cc1 + [H]	114.4
hydroxy	COOc1ccc(O)cc1	COOc1[c]cc(O)cc1 + [H]	114.4
methylthio	COOc1ccc(SC)cc1	COOc1[c]cc(SC)cc1 + [H]	114.6
H	COOc1ccccc1	COOc1[c]cccc1 + [H]	114.7

### Deprotonation enthalpy

substituent	molecule	product	deprotonation enthalpy (kcal/mol)
4-(trifluoromethyl)phenyl	O=CNC(=O)Nc1ccc(C(F)(F)F)cc1	O=CNC(=O)[N-]c1ccc(C(F)(F)F)cc1	329.0
2-oxopropyl	CC(=O)CNC(=O)NC=O	CC(=O)C[N-]C(=O)NC=O	338.5
dimethylphosphino	CP(C)NC(=O)NC=O	CP(C)[N-]C(=O)NC=O	340.9
cyclobutyl	O=CNC(=O)NC1CCC1	O=CNC(=O)[N-]C1CCC1	345.3
H	NC(=O)NC=O	[NH-]C(=O)NC=O	347.8
ethyl	CCNC(=O)NC=O	CC[N-]C(=O)NC=O	347.9